**Computed conformers (isolated molecules, atoms numbered as in the SMILES, hydrogens last, machine-learned potential, ±0.1 kcal/mol)**

C#C/C=C/[C@H](O)C=O:

| conformer | shape | ΔE (kcal/mol) |
| --- | --- | --- |
| 1 | C3-C4-C5-O6 -131°; C4-C5-O6-H13 -123°; C4-C5-C7-O8 122°; hydrogen bond O6-H···O8 2.04 Å | 0.00 |
| 2 | C3-C4-C5-O6 110°; C4-C5-O6-H13 -114°; C4-C5-C7-O8 118°; hydrogen bond O6-H···O8 2.07 Å | 2.20 |
| 3 | C3-C4-C5-O6 9°; C4-C5-O6-H13 65°; C4-C5-C7-O8 -78° | 2.58 |
| 4 | C3-C4-C5-O6 6°; C4-C5-O6-H13 168°; C4-C5-C7-O8 -96° | 2.74 |
| 5 | C3-C4-C5-O6 -135°; C4-C5-O6-H13 174°; C4-C5-C7-O8 -113° | 4.06 |

14
C#C/C=C/[C@H](O)C=O conformer 1, 0.00 kcal/mol
C 2.739 1.011 2.280
C 1.985 0.867 1.348
C 1.116 0.709 0.231
C -0.113 0.186 0.321
C -1.003 -0.011 -0.868
O -2.283 0.506 -0.638
C -1.089 -1.490 -1.192
O -2.148 -2.069 -1.220
H 3.393 1.136 3.106
H 1.489 1.043 -0.730
H -0.511 -0.130 1.278
H -0.540 0.472 -1.740
H -2.898 -0.227 -0.779
H -0.138 -2.003 -1.397

14
C#C/C=C/[C@H](O)C=O conformer 2, 2.20 kcal/mol
C 0.470 0.058 3.585
C 0.275 -0.086 2.403
C 0.030 -0.287 1.014
C 0.446 0.567 0.069
C 0.176 0.409 -1.404
O -0.737 1.379 -1.853
C -0.315 -0.979 -1.739
O -1.409 -1.165 -2.214
H 0.645 0.193 4.623
H -0.531 -1.177 0.753
H 0.982 1.462 0.356
H 1.123 0.543 -1.942
H -1.530 0.894 -2.118
H 0.374 -1.812 -1.533

14
C#C/C=C/[C@H](O)C=O conformer 3, 2.58 kcal/mol
C -2.244 0.448 -2.771
C -1.672 0.210 -1.735
C -1.029 -0.074 -0.496
C 0.299 -0.183 -0.372
C 0.982 -0.471 0.935
O 0.098 -0.804 1.981
C 1.698 0.795 1.380
O 2.748 1.154 0.917
H -2.737 0.660 -3.687
H -1.662 -0.201 0.373
H 0.948 -0.032 -1.225
H 1.746 -1.239 0.787
H -0.330 -1.635 1.764
H 1.155 1.372 2.148

14
C#C/C=C/[C@H](O)C=O conformer 4, 2.74 kcal/mol
C 0.523 3.142 1.804
C 0.147 2.084 1.359
C -0.310 0.833 0.855
C 0.032 0.375 -0.355
C -0.417 -0.947 -0.889
O -1.334 -1.534 0.011
C 0.820 -1.827 -1.022
O 1.441 -1.957 -2.045
H 0.859 4.072 2.188
H -0.968 0.247 1.482
H 0.691 0.946 -0.996
H -0.845 -0.817 -1.887
H -1.749 -2.283 -0.421
H 1.110 -2.334 -0.084

C#C/C=C\[C@H](O)C=O:

| conformer | shape | ΔE (kcal/mol) |
| --- | --- | --- |
| 1 | C3-C4-C5-O6 -154°; C4-C5-O6-H13 -123°; C4-C5-C7-O8 123°; hydrogen bond O6-H···O8 2.04 Å | 0.00 |
| 2 | C3-C4-C5-O6 110°; C4-C5-O6-H13 -129°; C4-C5-C7-O8 128°; hydrogen bond O6-H···O8 2.03 Å | 3.32 |
| 3 | C3-C4-C5-O6 -112°; C4-C5-O6-H13 62°; C4-C5-C7-O8 -29° | 4.01 |

14
C#C/C=C\[C@H](O)C=O conformer 1, 0.00 kcal/mol
C 2.169 1.762 -0.727
C 1.874 0.640 -0.389
C 1.530 -0.686 0.005
C 0.318 -1.022 0.469
C -0.828 -0.061 0.602
O -1.726 -0.476 1.591
C -1.532 0.045 -0.738
O -2.708 -0.202 -0.850
H 2.432 2.747 -1.023
H 2.299 -1.441 -0.082
H 0.105 -2.044 0.751
H -0.433 0.937 0.826
H -2.587 -0.548 1.156
H -0.911 0.349 -1.593

14
C#C/C=C\[C@H](O)C=O conformer 2, 3.32 kcal/mol
C 0.080 -2.045 1.708
C 0.382 -1.667 0.601
C 0.776 -1.260 -0.706
C 0.516 -0.074 -1.273
C -0.228 1.092 -0.682
O 0.668 2.142 -0.416
C -1.059 0.785 0.543
O -0.945 1.442 1.551
H -0.188 -2.351 2.689
H 1.353 -1.982 -1.269
H 0.914 0.107 -2.262
H -0.961 1.423 -1.434
H 0.499 2.399 0.502
H -1.810 -0.011 0.450

14
C#C/C=C\[C@H](O)C=O conformer 3, 4.01 kcal/mol
C 0.025 -2.891 -0.739
C 0.654 -1.883 -0.522
C 1.431 -0.711 -0.285
C 0.911 0.488 0.010
C -0.554 0.757 0.108
O -1.019 1.606 -0.934
C -0.916 1.475 1.394
O -0.296 1.357 2.419
H -0.527 -3.779 -0.923
H 2.505 -0.825 -0.356
H 1.573 1.329 0.170
H -1.103 -0.192 0.108
H -0.873 1.156 -1.769
H -1.811 2.114 1.318

C#C/C=C/[C@H](O)CCl:

| conformer | shape | ΔE (kcal/mol) |
| --- | --- | --- |
| 1 | C3-C4-C5-O6 4°; C4-C5-O6-H13 -176°; C4-C5-C7-Cl8 -177° | 0.00 |
| 2 | C3-C4-C5-O6 -132°; C4-C5-O6-H13 -171°; C4-C5-C7-Cl8 178° | 0.69 |
| 3 | C3-C4-C5-O6 -5°; C4-C5-O6-H13 -73°; C4-C5-C7-Cl8 67° | 0.72 |
| 4 | C3-C4-C5-O6 -119°; C4-C5-O6-H13 -71°; C4-C5-C7-Cl8 64° | 1.51 |
| 5 | C3-C4-C5-O6 132°; C4-C5-O6-H13 -69°; C4-C5-C7-Cl8 68° | 2.02 |

15
C#C/C=C/[C@H](O)CCl conformer 1, 0.00 kcal/mol
C -3.000 -1.162 2.145
C -2.217 -0.587 1.427
C -1.321 0.109 0.566
C 0.002 -0.087 0.587
C 0.959 0.631 -0.311
O 0.257 1.573 -1.086
C 1.669 -0.385 -1.193
Cl 2.879 0.438 -2.222
H -3.685 -1.669 2.777
H -1.741 0.829 -0.122
H 0.436 -0.799 1.279
H 1.715 1.131 0.306
H 0.887 1.971 -1.693
H 2.201 -1.123 -0.602
H 0.959 -0.870 -1.857

15
C#C/C=C/[C@H](O)CCl conformer 2, 0.69 kcal/mol
C -0.644 -3.351 -1.852
C -0.244 -2.469 -1.131
C 0.255 -1.444 -0.277
C -0.421 -0.324 0.003
C 0.133 0.766 0.860
O -0.861 1.110 1.803
C 0.490 1.956 -0.018
Cl 1.101 3.303 0.988
H -1.006 -4.122 -2.485
H 1.234 -1.606 0.159
H -1.409 -0.159 -0.409
H 1.042 0.418 1.361
H -0.560 1.899 2.266
H 1.275 1.699 -0.723
H -0.387 2.324 -0.543

15
C#C/C=C/[C@H](O)CCl conformer 3, 0.72 kcal/mol
C 2.774 -2.541 -0.434
C 1.728 -1.939 -0.411
C 0.482 -1.247 -0.412
C 0.196 -0.261 0.444
C -1.113 0.473 0.458
O -1.974 0.102 -0.591
C -0.911 1.981 0.497
Cl -0.178 2.555 -1.028
H 3.695 -3.068 -0.448
H -0.258 -1.553 -1.139
H 0.929 0.039 1.185
H -1.645 0.217 1.380
H -1.615 0.482 -1.401
H -1.866 2.488 0.597
H -0.244 2.272 1.304

15
C#C/C=C/[C@H](O)CCl conformer 4, 1.51 kcal/mol
C -0.317 1.170 3.633
C -0.269 1.116 2.427
C -0.208 1.085 1.004
C -0.271 -0.043 0.286
C -0.200 -0.053 -1.210
O -1.378 -0.584 -1.788
C 1.031 -0.777 -1.732
Cl 0.978 -2.513 -1.299
H -0.359 1.210 4.692
H -0.103 2.040 0.501
H -0.384 -0.998 0.785
H -0.135 0.976 -1.569
H -1.387 -1.530 -1.611
H 1.942 -0.368 -1.305
H 1.062 -0.730 -2.816